Isomers of C10H13FN2O (calculated, gas phase, 298.15 K, ±0.03 eV):

isomer: enthalpy above the lowest of these (eV)
- NCCNC(=O)Cc1ccc(F)cc1: 0.001
- CN(CF)C(=O)Cc1ccc(N)cc1: 0.000
- CN(Cc1ccc(F)cc1)C(=O)CN: 0.333